Bond lengths and angles (calculated, gas phase, atoms numbered as in the SMILES, hydrogens last)

FC(F)C[SiH2]Br:

{"bond": "F1-C2", "length_angstrom": 1.363}
{"bond": "C2-F3", "length_angstrom": 1.361}
{"bond": "C2-C4", "length_angstrom": 1.502}
{"bond": "C4-Si5", "length_angstrom": 1.868}
{"bond": "Si5-Br6", "length_angstrom": 2.213}
{"bond": "C2-H7", "length_angstrom": 1.089}
{"bond": "C4-H8", "length_angstrom": 1.093}
{"bond": "C4-H9", "length_angstrom": 1.091}
{"bond": "Si5-H10", "length_angstrom": 1.467}
{"bond": "Si5-H11", "length_angstrom": 1.470}

{"angle": "F1-C2-F3", "value_degrees": 106.7}
{"angle": "F1-C2-C4", "value_degrees": 110.0}
{"angle": "F3-C2-C4", "value_degrees": 110.4}
{"angle": "C2-C4-Si5", "value_degrees": 114.8}
{"angle": "C4-Si5-Br6", "value_degrees": 108.4}

FC(F)C[SiH2][C@H]1CO1:

{"bond": "F1-C2", "length_angstrom": 1.362}
{"bond": "C2-F3", "length_angstrom": 1.366}
{"bond": "C2-C4", "length_angstrom": 1.501}
{"bond": "C4-Si5", "length_angstrom": 1.882}
{"bond": "Si5-C6", "length_angstrom": 1.864}
{"bond": "C6-C7", "length_angstrom": 1.471}
{"bond": "C7-O8", "length_angstrom": 1.421}
{"bond": "O8-C6", "length_angstrom": 1.456}
{"bond": "C2-H9", "length_angstrom": 1.089}
{"bond": "C4-H10", "length_angstrom": 1.092}
{"bond": "C4-H11", "length_angstrom": 1.091}
{"bond": "Si5-H12", "length_angstrom": 1.475}
{"bond": "Si5-H13", "length_angstrom": 1.476}
{"bond": "C6-H14", "length_angstrom": 1.085}
{"bond": "C7-H15", "length_angstrom": 1.083}
{"bond": "C7-H16", "length_angstrom": 1.082}

{"angle": "F1-C2-F3", "value_degrees": 106.6}
{"angle": "F1-C2-C4", "value_degrees": 110.3}
{"angle": "F3-C2-C4", "value_degrees": 110.2}
{"angle": "C2-C4-Si5", "value_degrees": 114.8}
{"angle": "C4-Si5-C6", "value_degrees": 109.8}
{"angle": "Si5-C6-C7", "value_degrees": 120.7}
{"angle": "Si5-C6-O8", "value_degrees": 112.1}
{"angle": "C7-C6-O8", "value_degrees": 58.1}
{"angle": "C6-C7-O8", "value_degrees": 60.4}
{"angle": "C7-O8-C6", "value_degrees": 61.5}

FC(F)C[SiH3]:

{"bond": "F1-C2", "length_angstrom": 1.364}
{"bond": "C2-F3", "length_angstrom": 1.362}
{"bond": "C2-C4", "length_angstrom": 1.500}
{"bond": "C4-Si5", "length_angstrom": 1.881}
{"bond": "C2-H6", "length_angstrom": 1.090}
{"bond": "C4-H7", "length_angstrom": 1.091}
{"bond": "C4-H8", "length_angstrom": 1.091}
{"bond": "Si5-H9", "length_angstrom": 1.477}
{"bond": "Si5-H10", "length_angstrom": 1.474}
{"bond": "Si5-H11", "length_angstrom": 1.471}

{"angle": "F1-C2-F3", "value_degrees": 106.5}
{"angle": "F1-C2-C4", "value_degrees": 110.2}
{"angle": "F3-C2-C4", "value_degrees": 110.8}
{"angle": "C2-C4-Si5", "value_degrees": 113.7}

FC(F)[SiH2]CCCl:

{"bond": "F1-C2", "length_angstrom": 1.374}
{"bond": "C2-F3", "length_angstrom": 1.372}
{"bond": "C2-Si4", "length_angstrom": 1.911}
{"bond": "Si4-C5", "length_angstrom": 1.869}
{"bond": "C5-C6", "length_angstrom": 1.515}
{"bond": "C6-Cl7", "length_angstrom": 1.793}
{"bond": "C2-H8", "length_angstrom": 1.091}
{"bond": "Si4-H9", "length_angstrom": 1.474}
{"bond": "Si4-H10", "length_angstrom": 1.475}
{"bond": "C5-H11", "length_angstrom": 1.092}
{"bond": "C5-H12", "length_angstrom": 1.091}
{"bond": "C6-H13", "length_angstrom": 1.087}
{"bond": "C6-H14", "length_angstrom": 1.085}

{"angle": "F1-C2-F3", "value_degrees": 106.7}
{"angle": "F1-C2-Si4", "value_degrees": 109.8}
{"angle": "F3-C2-Si4", "value_degrees": 109.4}
{"angle": "C2-Si4-C5", "value_degrees": 109.2}
{"angle": "Si4-C5-C6", "value_degrees": 113.9}
{"angle": "C5-C6-Cl7", "value_degrees": 111.1}